# Conformers (calculated, gas phase, atoms numbered as in the SMILES, hydrogens last, machine-learned potential, ±0.1 kcal/mol)

## C=C[C@H](CC#N)O/C=C/c1ccc(C)cc1

conformer	shape	ΔE (kcal/mol)
1	C1-C2-C3-C4 -99°; C2-C3-C4-C5 66°; C2-C3-O7-C8 -75°; C3-O7-C8-C9 2°; C8-C9-C10-C11 25°	0.00
2	C1-C2-C3-C4 121°; C2-C3-C4-C5 67°; C2-C3-O7-C8 -159°; C3-O7-C8-C9 0°; C8-C9-C10-C11 157°	0.35
3	C1-C2-C3-C4 -107°; C2-C3-C4-C5 177°; C2-C3-O7-C8 -80°; C3-O7-C8-C9 5°; C8-C9-C10-C11 -153°	0.45
4	C1-C2-C3-C4 -116°; C2-C3-C4-C5 66°; C2-C3-O7-C8 -68°; C3-O7-C8-C9 163°; C8-C9-C10-C11 -20°	0.63
5	C1-C2-C3-C4 -102°; C2-C3-C4-C5 69°; C2-C3-O7-C8 -164°; C3-O7-C8-C9 -149°; C8-C9-C10-C11 24°	1.33

## C=C[C@H](CC#N)O/C=C\c1ccc(C)cc1

conformer	shape	ΔE (kcal/mol)
1	C1-C2-C3-C4 -114°; C2-C3-C4-C5 65°; C2-C3-O7-C8 -67°; C3-O7-C8-C9 -169°; C8-C9-C10-C11 174°	0.00
2	C1-C2-C3-C4 -117°; C2-C3-C4-C5 179°; C2-C3-O7-C8 -67°; C3-O7-C8-C9 -174°; C8-C9-C10-C11 14°	0.24
3	C1-C2-C3-C4 -117°; C2-C3-C4-C5 179°; C2-C3-O7-C8 -66°; C3-O7-C8-C9 -173°; C8-C9-C10-C11 11°	0.26
4	C1-C2-C3-C4 -105°; C2-C3-C4-C5 69°; C2-C3-O7-C8 -162°; C3-O7-C8-C9 -159°; C8-C9-C10-C11 -7°	0.61